Bonds broken and formed, computed (gas phase, 298.15 K, bond dissociation enthalpies in kJ/mol, ±2 kJ/mol)

CSC1CC(=O)N(O)C1 + CCl -> CO + CSC1CC(=O)N(Cl)C1
Broken: O-N in CSC1CC(=O)N(O)C1 288.0, C-Cl in CCl 349.7
Formed: O-C in CO 384.1, N-Cl in CSC1CC(=O)N(Cl)C1 264.0
ΔH = 637.7 - 648.1 = -10.4 kJ/mol

CSN1CC(F)CC1=O + C -> CF + CSN1CCCC1=O
Broken: F-C in CSN1CC(F)CC1=O 468.9, C-H in C 438.0
Formed: F-C in CF 461.5, C-H in CSN1CCCC1=O 411.4
ΔH = 906.9 - 872.9 = 34.0 kJ/mol